**Deprotonation enthalpies, calculated (gas phase, 298.15 K, from a machine-learned potential, ±0.02 eV)**

O=Cc1cc(Br)cc(C(=O)O)n1:

ion formed: atom, deprotonation enthalpy (eV)
- O=Cc1cc(Br)cc(C(=O)[O-])n1: O, 14.408

CS(=O)(=O)N1CCC(c2ccccc2)CC1=O:

- CS(=O)(=O)N1CCC(c2ccccc2)[CH-]C1=O: C, 15.282
- [CH2-]S(=O)(=O)N1CCC(c2ccccc2)CC1=O: C, 15.603

C=CC(O)C(O)CCC(C)=O:

- C=CC(O)C(O)C[CH-]C(C)=O: C, 15.042
- C=CC(O)C(O)CCC([CH2-])=O: C, 15.100
- C=CC([O-])C(O)CCC(C)=O: O, 15.485
- C=CC(O)C([O-])CCC(C)=O: O, 15.486

CS(=O)(=O)c1cccnc1C1CC1:

- [CH2-]S(=O)(=O)c1cccnc1C1CC1: C, 15.580

CSC(C)(O)C#N:

- CSC(C)([O-])C#N: O, 14.774

N#CCOc1cccc(Cc2ccco2)c1:

- N#C[CH-]Oc1cccc(Cc2ccco2)c1: C, 15.660